**Calculated reaction thermochemistry (gas phase, 298.15 K, ±2 kJ/mol)**

reaction: heat of reaction (kJ/mol); Gibbs energy of reaction (kJ/mol)
- C=CC1CC1CN + C=CC=C (1,3-butadiene) -> NCC1CC1C1CC=CCC1: -166.2; -105.9
- C=CC1CC1CN + O (water) -> CC(O)C1CC1CN: -50.7; 0.4
- C=CC1CC1CN + O (water) -> NCC1CC1CCO: -43.7; 6.6
- C=CC1CC1CN + Br (hydrogen bromide) -> CC(Br)C1CC1CN: -84.4; -40.2
- COC(=O)C1CCC1 (methoxycarbonylcyclobutane) + ClCl (chlorine) -> COC(=O)C1CC(Cl)C1 + Cl (hydrogen chloride): -132.7; -130.3
- COC(=O)C1CCC1 (methoxycarbonylcyclobutane) + [H][H] (hydrogen) -> CCCCC(=O)OC: -145.1; -115.3
- COC(=O)C1CCC1 (methoxycarbonylcyclobutane) + O (water) -> CO (methanol) + O=C(O)C1CCC1 (carboxycyclobutane): 20.5; 14.9
- COC(=O)C1CCC1 (methoxycarbonylcyclobutane) + [H][H] (hydrogen) -> CCC(C)C(=O)OC: -149.3; -118.6
- O=C(F)Cc1ccco1 + O[N+](=O)[O-] (nitric acid) -> O=C(F)Cc1occc1[N+](=O)[O-] + O (water): -116.1; -108.9
- O=C(F)Cc1ccco1 + ClCl (chlorine) -> O=C(F)C(Cl)c1ccco1 + Cl (hydrogen chloride): -93.5; -91.1
- O=C(F)Cc1ccco1 + ClCl (chlorine) -> O=C(F)Cc1ccc(Cl)o1 + Cl (hydrogen chloride): -109.9; -107.4
- O=C(F)Cc1ccco1 + C (methane) -> CCc1ccco1 (2-ethylfuran) + O=CF: 33.9; 25.7
- FC(Cl)OC(F)(F)F + ClCl (chlorine) -> FC(F)(F)OC(F)(Cl)Cl + Cl (hydrogen chloride): -90.4; -85.3
- FC(Cl)OC(F)(F)F + O (water) -> OC(F)OC(F)(F)F + Cl (hydrogen chloride): -39.0; -36.5
- O=CCC=CC1CO1 + Cl (hydrogen chloride) -> O=CCCC(Cl)C1CO1: -69.3; -21.4
- O=CCC=CC1CO1 + Br (hydrogen bromide) -> O=CCC(Br)CC1CO1: -78.4; -30.1
- O=CCC=CC1CO1 + O (water) -> OC(O)CC=CC1CO1: -36.1; 16.4
- O=CCC=CC1CO1 + ClCl (chlorine) -> O=CCC=CC1OC1Cl + Cl (hydrogen chloride): -130.8; -127.8
- CN(C=CN)CCF + Br (hydrogen bromide) -> CN(CCF)CC(N)Br: -55.8; -12.1
- CN(C=CN)CCF + C=CC=C (1,3-butadiene) -> CN(CCF)C1CC=CCC1N: -135.1; -73.3
- CN(C=CN)CCF + O (water) -> CN(CCF)C(O)CN: -32.3; 13.9
- CN(C=CN)CCF + Cl (hydrogen chloride) -> CN(CCF)C(Cl)CN: -56.2; -12.2
- NCC(O)C(=O)CBr -> NCC(=O)C(=O)CBr + [H][H] (hydrogen): 92.8; 50.9
- NCC(O)C(=O)CBr + C (methane) -> CCBr (bromoethane) + NCC(O)C=O: 30.7; 21.2
- NCC(O)C(=O)CBr + CN (methylamine) -> CN=C(CBr)C(O)CN + O (water): -7.6; -2.7
- NCC(O)C(=O)CBr + CO (methanol) -> COC(O)(CBr)C(O)CN: -49.6; 9.3
- CC(=O)N(C)CC1CC1 + ClCl (chlorine) -> CC(=O)N(C)C(Cl)C1CC1 + Cl (hydrogen chloride): -135.4; -131.3
- CC(=O)N(C)CC1CC1 + ClCl (chlorine) -> CC(=O)N(C)CC1CC1Cl + Cl (hydrogen chloride): -121.0; -118.2
- CC(=O)N(C)CC1CC1 + C (methane) -> CC(=O)N(C)C + CC1CC1 (methylcyclopropane): 20.7; 9.3
- CC(=O)N(C)CC1CC1 + O (water) -> CC(=O)O (acetic acid) + CNCC1CC1: 22.5; 15.3